Reaction energies (computed, gas phase, 298.15 K, ±0.03 eV)

reaction: heat of reaction (eV)
- CS(=O)(=O)c1ccc(CN)s1 + chlorine, ClCl ⇌ CS(=O)(=O)c1cc(Cl)c(CN)s1 + hydrogen chloride, Cl: -1.194
- CS(=O)(=O)c1ccc(Cc2ccccc2)s1 + nitric acid, O[N+](=O)[O-] ⇌ CS(=O)(=O)c1sc(Cc2ccccc2)cc1[N+](=O)[O-] + water, O: -1.028
- CS(=O)(=O)c1ccc(O)s1 + nitric acid, O[N+](=O)[O-] ⇌ CS(=O)(=O)c1sc(O)cc1[N+](=O)[O-] + water, O: -1.006
- CSc1ccc(C(C)(C)C)s1 + chlorine, ClCl ⇌ CSc1cc(Cl)c(C(C)(C)C)s1 + hydrogen chloride, Cl: -1.174
- CSc1ccc(C(C)C)s1 + chlorine, ClCl ⇌ CC(C)c1ccc(SCCl)s1 + hydrogen chloride, Cl: -1.186
- CSc1ccc(C(F)(F)F)s1 + nitric acid, O[N+](=O)[O-] ⇌ CSc1cc([N+](=O)[O-])c(C(F)(F)F)s1 + water, O: -0.972